**Bond dissociation enthalpy by substituent, calculated (isolated molecules, 298.15 K, ±0.5 kcal/mol)**

substituent: molecule | product | bond dissociation enthalpy (kcal/mol)
carboxy: CNS(=O)(=O)CC(=O)O | C[NH] + O=C(O)C[S](=O)=O | 77.7
nitro: CNS(=O)(=O)C[N+](=O)[O-] | C[NH] + O=[N+]([O-])C[S](=O)=O | 78.7
methylthio: CNS(=O)(=O)CSC | C[NH] + CSC[S](=O)=O | 75.2
cyclopropyl: CNS(=O)(=O)CC1CC1 | C[NH] + O=[S](=O)CC1CC1 | 74.2
benzyl: CNS(=O)(=O)CCc1ccccc1 | C[NH] + O=[S](=O)CCc1ccccc1 | 73.8